Reaction thermochemistry, calculated (isolated molecules, 298.15 K, ±0.9 kcal/mol)

reaction: type, ΔH (kcal/mol), ΔG (kcal/mol)
COc1cc2cccc(NC(C)=O)c2[nH]1 + O[N+](=O)[O-] ⇌ COc1cc2ccc([N+](=O)[O-])c(NC(C)=O)c2[nH]1 + O: nitration of the aromatic ring with nitric acid, -33.0, -31.2
COc1cc2cccc(SC)c2[nH]1 + ClCl ⇌ CSc1cccc2cc(OCCl)[nH]c12 + Cl: chlorination of a saturated carbon, -29.0, -28.1